## Conformers (computed, isolated molecules, atoms numbered as in the SMILES, hydrogens last, ±0.4 kJ/mol)

### Cc1ccc(-c2ncccc2N(C)C)cc1

conformer: shape | ΔE (kJ/mol)
1: C4-C5-C6-N7 38°; C10-C11-N12-C13 14° | 0.0
2: C4-C5-C6-N7 -129°; C10-C11-N12-C13 -144° | 15.4

### Cc1cccnc1CF

1: N6-C7-C8-F9 123° | 0.0
2: N6-C7-C8-F9 0° | 12.6

17
Cc1cccnc1CF conformer 1, 0.0 kJ/mol
C 0.24 -1.92 -0.44
C -0.24 -0.52 -0.22
C -1.55 -0.15 -0.52
C -1.97 1.16 -0.32
C -1.05 2.07 0.19
N 0.21 1.75 0.50
C 0.59 0.48 0.30
C 2.02 0.19 0.65
F 2.09 -0.84 1.59
H 1.23 -1.93 -0.91
H 0.34 -2.45 0.50
H -0.45 -2.46 -1.08
H -2.23 -0.89 -0.93
H -2.98 1.46 -0.54
H -1.33 3.10 0.36
H 2.60 -0.13 -0.22
H 2.47 1.08 1.09

17
Cc1cccnc1CF conformer 2, 12.6 kJ/mol
C 1.20 -0.29 1.55
C 0.42 -0.36 0.27
C 0.56 -1.43 -0.60
C -0.19 -1.46 -1.78
C -1.05 -0.40 -2.03
N -1.20 0.64 -1.21
C -0.48 0.65 -0.09
C -0.66 1.82 0.84
F -1.58 2.73 0.36
H 1.83 0.59 1.59
H 0.54 -0.25 2.42
H 1.84 -1.17 1.66
H 1.24 -2.23 -0.37
H -0.10 -2.28 -2.48
H -1.65 -0.38 -2.94
H -1.00 1.48 1.82
H 0.29 2.34 0.98

### Cc1ncccc1CO

1: C6-C7-C8-O9 108°; C7-C8-O9-H18 -54° | 0.0
2: C6-C7-C8-O9 -1°; C7-C8-O9-H18 -179° | 0.9
3: C6-C7-C8-O9 -106°; C7-C8-O9-H18 -175° | 4.1

18
Cc1ncccc1CO conformer 1, 0.0 kJ/mol
C -1.92 0.96 0.20
C -0.57 0.43 0.57
N -0.25 0.46 1.87
C 0.96 0.02 2.24
C 1.90 -0.46 1.35
C 1.57 -0.49 -0.00
C 0.32 -0.04 -0.41
C -0.08 -0.10 -1.86
O -1.05 -1.10 -2.12
H -1.83 1.88 -0.37
H -2.49 1.16 1.11
H -2.46 0.24 -0.42
H 1.17 0.06 3.30
H 2.87 -0.81 1.70
H 2.27 -0.86 -0.74
H 0.82 -0.25 -2.47
H -0.54 0.84 -2.17
H -0.71 -1.93 -1.78

18
Cc1ncccc1CO conformer 2, 0.9 kJ/mol
C -0.32 -1.52 -1.57
C 0.39 -0.79 -0.47
N 1.60 -1.25 -0.14
C 2.26 -0.62 0.84
C 1.76 0.48 1.52
C 0.50 0.95 1.17
C -0.20 0.31 0.16
C -1.56 0.78 -0.27
O -1.94 1.89 0.51
H 0.30 -2.34 -1.91
H -1.27 -1.93 -1.22
H -0.54 -0.86 -2.41
H 3.24 -1.02 1.08
H 2.34 0.95 2.30
H 0.06 1.80 1.67
H -1.53 1.04 -1.33
H -2.28 -0.04 -0.16
H -2.82 2.16 0.24

18
Cc1ncccc1CO conformer 3, 4.1 kJ/mol
C 1.93 0.82 -0.31
C 0.63 0.55 0.38
N 0.50 1.03 1.62
C -0.64 0.81 2.27
C -1.71 0.11 1.74
C -1.58 -0.39 0.45
C -0.40 -0.18 -0.25
C -0.23 -0.72 -1.63
O 0.65 -1.84 -1.57
H 1.77 1.43 -1.20
H 2.39 -0.11 -0.64
H 2.59 1.34 0.36
H -0.70 1.22 3.27
H -2.62 -0.03 2.31
H -2.38 -0.94 -0.01
H -1.20 -1.01 -2.03
H 0.19 0.05 -2.29
H 0.82 -2.14 -2.47

### Cc1ncccc1Oc1ccccc1

1: C6-C7-O8-C9 109°; C7-O8-C9-C10 167° | 0.0
2: C6-C7-O8-C9 -84°; C7-O8-C9-C10 173° | 1.0
3: C6-C7-O8-C9 -33°; C7-O8-C9-C10 -48° | 1.6

### ClCc1cccnc1-c1cccs1

1: Cl1-C2-C3-C4 -88°; N7-C8-C9-C10 153° | 0.0
2: Cl1-C2-C3-C4 23°; N7-C8-C9-C10 -35° | 11.8

### ClCc1ncccc1-c1ccncc1

1: Cl1-C2-C3-N4 83°; C7-C8-C9-C10 51° | 0.0
2: Cl1-C2-C3-N4 103°; C7-C8-C9-C10 -62° | 3.6
3: Cl1-C2-C3-N4 100°; C7-C8-C9-C10 102° | 4.1